Geometry, calculated (gas phase, Å, at the energy minimum)

39
C15H16N4O3S
C 4.36 0.21 -2.14
C 2.99 0.43 -2.14
N 0.70 0.73 2.84
H 2.10 1.34 1.69
H 2.41 0.43 -3.05
O 0.35 1.06 -2.03
S -3.13 1.59 3.30
C -2.17 -0.43 -0.53
C 0.92 0.87 -0.74
N 5.10 0.22 -1.02
C -1.13 -0.09 0.34
N -3.84 0.56 0.93
C -1.45 1.53 3.66
O -3.22 -3.19 -0.96
C 2.40 0.66 -0.91
C -2.84 0.84 1.76
H -3.36 -2.77 -0.11
C -3.49 -0.07 -0.18
H -1.04 -0.99 -2.28
H -0.56 1.34 -1.91
H 0.92 0.81 3.83
H 0.77 1.76 -0.12
C 0.31 -0.34 -0.01
H -4.30 -0.32 -0.87
H 4.90 0.01 -3.06
C 4.43 0.46 0.10
C -0.69 0.97 2.69
N 3.12 0.68 0.22
H 5.00 0.49 1.02
H -2.79 -1.04 -2.48
C -1.47 0.56 1.54
H -1.09 1.91 4.60
H 0.41 -1.21 -0.66
C -1.97 -1.25 -1.78
C -1.98 -2.74 -1.48
H -1.16 -2.99 -0.79
H -1.82 -3.30 -2.40
H 0.88 -0.52 0.90
O 1.44 1.80 2.23

Structure: OCCc1cnc2scc(NO)c2c1C[C@H](O)c1ccncn1

20
C7H8F2N2O
H 3.30 0.95 -0.35
C 2.28 0.64 -0.50
C 0.67 -0.16 -1.88
C -2.31 -1.28 0.08
F 2.33 0.09 2.56
N 1.94 0.20 -1.72
H -1.77 -1.10 -2.00
C -1.71 -0.50 -1.09
H 0.39 -0.52 -2.87
C -0.28 -0.10 -0.86
H -3.28 -1.68 -0.21
H 0.86 1.43 2.49
H -1.66 -2.12 0.33
C 1.35 0.69 0.52
H -1.69 -0.05 1.41
N 0.07 0.33 0.35
F 2.62 2.13 1.86
C 1.73 1.12 1.91
O -2.53 -0.46 1.21
H -2.31 0.40 -1.24

Structure: OCCc1cncc(C(F)F)n1

37
C13H19BrN2O2
H 3.01 0.98 0.51
H 0.07 -3.88 1.36
C 2.42 0.57 -0.31
H 1.00 1.34 -1.59
H -2.63 1.31 1.45
C 1.70 -1.09 1.45
H -2.02 -3.07 -1.08
H 3.11 0.41 -1.15
C 0.57 -3.00 0.98
H -1.21 1.74 2.40
Br -1.65 1.06 -1.33
C 1.82 -0.74 0.11
H -2.45 3.81 1.93
C -1.90 3.33 1.12
H -0.51 0.20 0.67
O 0.23 3.39 -0.05
C 0.64 -2.78 -0.40
C 1.28 -1.62 -0.83
H -1.25 -1.33 -2.17
C -0.55 4.01 0.96
N 1.09 -2.18 1.90
H 1.04 1.99 1.23
H 0.00 3.98 1.91
H -0.65 5.05 0.66
C -1.69 1.85 1.42
C -0.75 1.22 0.40
H 2.13 -0.44 2.21
H 0.68 -3.91 -2.21
N 1.48 1.60 -0.73
H -1.76 -4.04 -2.53
H -0.14 -4.71 -0.87
O -1.20 -2.11 -2.72
H -2.47 3.45 0.20
C 0.54 2.04 0.25
C 0.01 -3.75 -1.36
C -1.33 -3.26 -1.91
H 1.36 -1.41 -1.89

Structure: OCCc1cncc(CN[C@H]2OCCC[C@H]2Br)c1

37
C13H19BrN2O2
C -1.55 -0.36 0.90
Br 0.76 -2.64 -3.26
H 0.41 0.03 1.67
C 0.12 -0.82 4.28
H 2.67 -0.78 -4.68
H 3.11 1.34 -3.46
C -0.87 -0.86 3.15
O 0.77 1.34 -2.14
C 0.29 0.02 -2.32
C 1.84 -0.21 -4.28
H 2.42 1.73 -5.03
H 0.71 0.45 5.92
H 0.18 1.99 -4.01
C 1.07 1.98 -3.37
H -1.02 0.49 5.56
H -2.44 -1.78 4.31
N -3.11 -1.39 2.41
N -0.06 -0.46 -1.02
H -0.19 -1.47 -1.07
H -0.44 1.68 3.67
H -1.06 1.24 -0.43
H 1.33 3.00 -3.13
H -2.14 0.03 -1.12
H -0.57 0.06 -3.02
H -0.03 -1.68 4.93
C -1.26 0.17 -0.48
H 2.21 -0.91 -2.25
C 2.21 1.26 -4.07
C 1.39 -0.81 -2.96
C -0.03 0.45 5.11
H 1.01 -0.29 -4.99
C -2.79 -0.90 1.21
C -2.16 -1.36 3.35
O 0.23 1.62 4.36
H -3.57 -0.93 0.46
C -0.58 -0.35 1.89
H 1.13 -0.87 3.89

Structure: OCCc1cncc(CN[C@H]2OCCC[C@@H]2Br)c1

29
C12H11FN2O3
C -2.11 -2.04 0.30
O 3.60 -0.81 -0.34
C 2.62 1.96 1.80
C 0.99 1.72 0.06
H -4.15 -0.89 -1.20
C -3.29 -0.25 -1.05
C 1.74 0.68 -0.47
H 0.85 3.20 1.58
H 3.07 -1.25 -1.01
C 3.34 0.89 1.30
H -2.17 -1.97 1.39
C -2.20 -0.67 -0.30
H 2.97 2.47 2.69
F 1.34 0.05 -1.59
C -0.81 -2.74 -0.07
H 0.22 -1.23 0.53
C -2.29 1.76 -1.44
H -0.67 -2.71 -1.15
H 4.25 0.54 1.77
N -1.14 0.14 -0.13
O -0.14 2.17 -0.59
H -2.96 -2.64 -0.05
H -0.86 -3.79 0.23
N -3.34 0.97 -1.61
O 0.31 -2.19 0.60
H -2.30 2.74 -1.89
C -1.19 1.31 -0.70
C 1.44 2.38 1.19
C 2.90 0.23 0.15

Structure: OCCc1cncc(Oc2cccc(O)c2F)n1

25
C10H13NO
H 0.81 -3.69 0.74
H -1.96 2.28 -1.93
C -0.84 -0.72 0.19
H 1.23 2.62 -1.40
H -0.00 -1.69 1.90
C -0.45 -1.95 0.95
C -0.43 1.52 -0.61
H 0.89 2.67 1.62
H -2.69 -1.52 -0.55
H -0.31 -2.54 -1.56
C 1.38 2.24 0.75
H 1.45 -2.24 -0.04
H 2.10 0.23 0.26
H 0.13 3.61 -0.44
O -0.02 -3.30 -1.05
N -2.41 0.37 -1.30
C -1.62 1.45 -1.32
C 1.28 0.70 0.82
H 2.40 2.60 0.73
C -0.03 0.42 0.15
H 1.33 0.33 1.84
C 0.53 -2.81 0.16
H -1.34 -2.55 1.15
C 0.58 2.63 -0.51
C -2.02 -0.66 -0.56

Structure: OCCc1cncc2c1CCC2